**Computed heats of reaction (isolated molecules, 298.15 K, machine-learned potential, ±0.02 eV)**

reaction	type	heat of reaction (eV)	ΔG (eV)	log10 K
CSCC1CO1 + ClCl -> CSC(Cl)C1CO1 + Cl	chlorination of a saturated carbon	-1.199	-1.181	20.0
CSCC1CO1 + C -> CC1CO1 + CSC	exchange of groups with methane	0.140	0.069	-1.2
CSCC1CO1 + OO -> CS(=O)CC1CO1 + O	oxidation of the sulfur atom with hydrogen peroxide	-2.254	-2.183	36.9
CSCC1CO1 + O -> CSCC(O)CO	opening of the epoxide with water	-1.050	-0.574	9.7
CSCC1CO1 + ClCl -> CSCC1(Cl)CO1 + Cl	chlorination of a saturated carbon	-1.377	-1.338	22.6
CCCNCC(C)C + C -> CCC + CNCC(C)C	exchange of groups with methane	0.192	0.133	-2.2
CCCNCC(C)C + ClCl -> CC(C)CNCC(C)Cl + Cl	chlorination of a saturated carbon	-1.430	-1.380	23.3
CCCNCC(C)C + C -> CCC + CCCNCC	exchange of groups with methane	0.185	0.111	-1.9
CCCNCC(C)C + ClCl -> CCCNC(Cl)C(C)C + Cl	chlorination of a saturated carbon	-1.608	-1.570	26.5